Calculated positions (Å), displacements from the relaxed shape (Å), forces (kcal/mol/Å, ±0.2) and work on the way back, half of force times distance (kcal/mol), distorted molecules. Atoms in the order of the SMILES, hydrogens last

**CC#C/C=N\CC1CC1**

Positions:
C1 1.049 1.448 -3.061
C2 -0.099 1.015 -2.163
C3 -1.016 0.765 -1.312
C4 -2.008 0.594 -0.527
N5 -2.260 -0.148 0.465
C6 -0.967 -1.101 0.563
C7 -0.227 -0.901 1.899
C8 0.724 0.183 1.892
C9 1.109 -1.227 1.930
H10 1.011 2.587 -3.327
H11 1.909 1.247 -2.588
H12 0.908 0.817 -3.966
H13 -3.028 1.299 -0.573
H14 -0.266 -1.246 -0.207
H15 -1.341 -2.296 0.522
H16 -0.814 -1.032 2.669
H17 0.975 0.661 0.999
H18 0.815 0.980 2.868
H19 1.673 -1.619 1.101
H20 1.614 -1.553 3.094

Displacements:
C1 0.038 0.032 0.026
C2 -0.026 -0.073 0.006
C3 -0.051 -0.045 0.089
C4 0.045 0.053 -0.028
N5 -0.158 0.219 0.068
C6 -0.020 0.132 -0.009
C7 0.040 0.008 0.024
C8 0.001 -0.035 -0.005
C9 -0.087 -0.019 -0.087
H10 0.051 0.125 0.055
H11 -0.069 0.011 0.032
H12 -0.039 0.012 0.020
H13 -0.110 0.109 0.023
H14 -0.041 -0.105 0.039
H15 -0.025 -0.036 -0.071
H16 0.068 0.001 -0.086
H17 0.071 -0.067 0.037
H18 0.045 0.139 0.092
H19 -0.028 0.022 -0.065
H20 0.060 -0.010 0.117

Forces:
C1 -110.0 29.6 -37.4
C2 -55.7 3.0 62.3
C3 213.3 47.6 -190.2
C4 -230.2 61.3 90.5
N5 95.5 -84.5 12.4
C6 -72.2 -87.5 68.0
C7 -73.3 15.4 -128.4
C8 24.5 97.5 85.3
C9 145.8 -56.8 115.0
H10 -4.1 -51.0 11.2
H11 75.1 -18.2 34.6
H12 12.5 16.2 8.1
H13 63.2 -22.9 -20.0
H14 17.5 30.1 -35.8
H15 4.8 68.7 13.1
H16 -62.1 -14.3 91.4
H17 -3.0 18.7 -28.9
H18 -2.9 -61.9 -63.3
H19 -2.4 -5.2 -1.5
H20 -36.2 13.8 -86.4

Work:
C1 2.1
C2 -0.8
C3 15.0
C4 4.8
N5 16.4
C6 5.4
C7 2.9
C8 1.9
C9 10.8
H10 3.0
H11 2.1
H12 0.1
H13 5.0
H14 2.6
H15 1.8
H16 6.0
H17 1.3
H18 7.3
H19 0.0
H20 6.2

Sum of the work: 93.8 kcal/mol. Energy above the relaxed shape: 100.2 kcal/mol

**CC(=S)CC(=O)O**

Positions:
C1 -1.030 -0.145 -1.472
C2 -0.906 0.764 -0.279
S3 -1.405 2.276 -0.169
C4 -0.203 0.098 0.919
C5 1.281 -0.172 0.642
O6 1.896 0.064 -0.380
O7 1.861 -0.783 1.673
H8 -1.659 0.357 -2.248
H9 -1.592 -1.005 -1.179
H10 -0.109 -0.423 -1.865
H11 -0.645 -0.889 1.163
H12 -0.234 0.741 1.782
H13 2.811 -0.911 1.457

Displacements:
C1 0.047 -0.012 -0.006
C2 -0.017 0.022 -0.012
S3 0.012 0.005 0.020
C4 -0.024 -0.008 0.020
C5 0.006 0.015 0.024
O6 0.027 0.014 0.019
O7 0.005 -0.022 -0.016
H8 -0.021 -0.023 -0.008
H9 0.008 0.042 -0.001
H10 -0.010 0.001 -0.012
H11 0.010 -0.047 0.002
H12 -0.008 -0.010 0.007
H13 0.030 -0.005 0.003

Forces:
C1 -59.4 45.4 -4.4
C2 24.5 -34.0 14.4
S3 -8.3 16.5 -3.0
C4 10.1 -6.8 -18.7
C5 5.4 -0.3 -31.8
O6 -17.4 2.3 16.9
O7 16.0 -5.5 14.8
H8 16.8 -7.3 11.1
H9 -4.5 -19.5 6.9
H10 38.6 -10.5 -12.6
H11 1.9 12.9 -2.1
H12 -4.7 3.2 8.5
H13 -19.1 3.6 0.0

Work:
C1 1.7
C2 0.7
S3 0.0
C4 0.3
C5 0.4
O6 0.1
O7 0.0
H8 0.1
H9 0.4
H10 0.1
H11 0.3
H12 0.0
H13 0.3

Sum of the work: 4.3 kcal/mol. Energy above the relaxed shape: 4.3 kcal/mol

**COc1ccc(/C=C\C=C\C(C)=O)cc1**

Positions:
C1 1.080 4.447 0.706
O2 2.112 3.484 0.807
C3 1.764 2.288 0.896
C4 2.772 1.256 1.016
C5 2.486 -0.091 1.126
C6 1.164 -0.561 1.107
C7 0.910 -2.001 1.221
C8 -0.034 -2.716 0.574
C9 -0.921 -2.213 -0.453
C10 -1.912 -2.946 -0.994
C11 -2.802 -2.471 -2.068
C12 -2.622 -1.072 -2.606
O13 -3.671 -3.205 -2.505
C14 0.141 0.382 1.021
C15 0.413 1.746 0.918
H16 1.576 5.409 0.641
H17 0.478 4.285 -0.189
H18 0.436 4.427 1.586
H19 3.791 1.616 1.020
H20 3.298 -0.801 1.215
H21 1.571 -2.542 1.889
H22 -0.117 -3.772 0.801
H23 -0.745 -1.208 -0.814
H24 -2.108 -3.956 -0.651
H25 -3.363 -0.898 -3.379
H26 -2.745 -0.338 -1.809
H27 -1.623 -0.945 -3.020
H28 -0.889 0.059 1.072
H29 -0.407 2.444 0.865

Displacements:
C1 0.000 0.000 0.000
O2 0.000 0.000 0.000
C3 0.030 0.104 -0.009
C4 0.000 0.000 0.000
C5 0.000 0.000 0.000
C6 0.000 0.000 0.000
C7 0.000 0.000 0.000
C8 0.000 0.000 0.000
C9 0.000 0.000 0.000
C10 0.000 0.000 0.000
C11 0.000 0.000 0.000
C12 0.000 0.000 0.000
O13 0.000 0.000 0.000
C14 0.000 0.000 0.000
C15 0.000 0.000 0.000
H16 0.000 0.000 0.000
H17 0.000 0.000 0.000
H18 0.000 0.000 0.000
H19 0.000 0.000 0.000
H20 0.000 0.000 0.000
H21 0.000 0.000 0.000
H22 0.000 0.000 0.000
H23 0.000 0.000 0.000
H24 0.000 0.000 0.000
H25 0.000 0.000 0.000
H26 0.000 0.000 0.000
H27 0.000 0.000 0.000
H28 0.000 0.000 0.000
H29 0.000 0.000 0.000

Forces:
C1 -1.9 11.4 -0.8
O2 26.5 104.7 -7.9
C3 -50.6 -189.1 14.8
C4 -8.8 36.2 -3.4
C5 -5.7 8.0 -0.6
C6 0.0 -3.2 0.6
C7 0.0 1.3 -0.7
C8 0.1 -0.5 0.4
C9 -0.4 0.1 -0.3
C10 0.2 -0.5 0.4
C11 0.0 -0.5 0.3
C12 -0.6 0.5 0.0
O13 0.1 0.3 0.0
C14 8.7 5.9 -0.5
C15 29.5 32.5 -2.3
H16 -0.5 -0.4 0.0
H17 1.4 -1.5 0.6
H18 1.6 -1.5 -0.4
H19 4.0 -3.7 0.5
H20 0.7 0.8 0.0
H21 0.1 -0.1 -0.1
H22 0.0 -0.1 0.0
H23 0.1 0.0 0.0
H24 0.0 0.5 -0.3
H25 0.2 -0.1 0.2
H26 0.1 -0.2 -0.3
H27 0.3 0.0 -0.1
H28 -0.4 1.0 -0.1
H29 -4.5 -1.9 0.3

Work:
C1 0.0
O2 0.0
C3 10.7
C4 0.0
C5 0.0
C6 0.0
C7 0.0
C8 0.0
C9 0.0
C10 0.0
C11 0.0
C12 0.0
O13 0.0
C14 0.0
C15 0.0
H16 0.0
H17 0.0
H18 0.0
H19 0.0
H20 0.0
H21 0.0
H22 0.0
H23 0.0
H24 0.0
H25 0.0
H26 0.0
H27 0.0
H28 0.0
H29 0.0

Sum of the work: 10.7 kcal/mol. Energy above the relaxed shape: 10.0 kcal/mol